## Calculated reaction enthalpies from bond strengths (isolated molecules, 298.15 K, bond dissociation enthalpies in kcal/mol, ±0.6 kcal/mol)

CCc1cccc(OCCl)c1 + OO → O + OCCc1cccc(OCCl)c1: ΔH -62.4 kcal/mol
  broken: H-C in CCc1cccc(OCCl)c1 101.9, O-O in OO 50.1
  formed: H-O in O 118.6, C-O in OCCc1cccc(OCCl)c1 95.8